Geometry of C[C@@H](CC(N)=O)OC(=O)CC1CC1, C9H15NO3 (computed, gas phase, Å, at the energy minimum):

28
C[C@@H](CC(N)=O)OC(=O)CC1CC1 C9H15NO3
H -1.022 2.835 -3.360
N -1.239 2.141 -2.669
H 1.068 0.410 4.517
C 0.149 -1.827 -2.130
H -2.264 0.327 -1.158
C -0.288 0.012 2.156
H -2.262 -0.974 -2.362
H 0.144 -1.708 -3.213
C 1.659 -0.205 3.855
H 3.194 0.125 2.277
C -0.368 0.338 0.691
C -1.710 -0.117 -1.983
H 1.156 -2.078 -1.805
O -1.770 0.624 -4.270
H -0.522 -2.645 -1.870
H 2.000 1.488 2.454
C -0.321 -0.544 -1.492
O -0.423 1.458 0.234
C 2.222 0.443 2.618
H 1.307 -1.498 2.099
H 0.393 0.258 -1.675
H 2.252 -0.961 4.345
C 1.079 -0.525 2.509
C -1.587 0.901 -3.099
H -0.965 2.281 -1.710
O -0.338 -0.769 -0.062
H -1.058 -0.720 2.402
H -0.485 0.931 2.705

Rotational constants (GHz): 1.850, 0.360, 0.329